Calculated isomers (gas phase, 298.15 K):

C7H7NO (±0.008 eV):

isomer	enthalpy above the lowest of these (eV)
C#C/C=C/OCCC#N	0.000
C#C/C=C\OCCC#N	0.038

C6H6F3NO (±0.02 eV):

isomer	enthalpy above the lowest of these (eV)
Cc1ocnc1CC(F)(F)F	0.000
FC(F)(F)OCc1cc[nH]c1	0.224
CNc1ccc(C(F)(F)F)o1	0.803

C13H22N2O4 (±0.013 eV):

isomer	enthalpy above the lowest of these (eV)
CCO[C@H]1CCC[C@H]([N+](=O)[O-])[C@H]2[C@@H](C)[C@]21NC(C)=O	0.000
CCO[C@H]1CCC[C@H]([N+](=O)[O-])[C@H]2[C@@H](C)[C@@]21NC(C)=O	0.363
CCO[C@H]1CCC[C@@H]([N+](=O)[O-])[C@H]2[C@H](C)[C@@]21NC(C)=O	0.379
CCO[C@H]1CCC[C@H]([N+](=O)[O-])[C@@H]2[C@H](C)[C@]21NC(C)=O	0.451

C14H19NO (±0.03 eV):

isomer	enthalpy above the lowest of these (eV)
CC(=O)N[C@@H]1CC[C@@H](c2ccccc2)CC1	0.000
CCN1CC[C@H](Cc2ccccc2)CC1=O	0.299
C=CCNC(=O)c1cccc(C(C)(C)C)c1	0.870
CC(=O)Nc1ccccc1[C@H](C)C1CCC1	1.096
C=C[C@H](CCO)N/C=C/c1ccc(C)cc1	2.163
C=CO[C@H](/C=C/c1ccncc1)C(C)(C)C	2.248

C15H19F3O2Si (±0.013 eV):

isomer	enthalpy above the lowest of these (eV)
C/C(=C\c1ccc([Si](C)(C)C)cc1OC(F)(F)F)[C@H]1CO1	0.000
C/C(=C/c1ccc([Si](C)(C)C)cc1OC(F)(F)F)[C@H]1CO1	0.013

C15H27N5O3S (±0.015 eV):

isomer	enthalpy above the lowest of these (eV)
O=C(N[C@H]1NC[C@H]2CCCNC[C@H]([N+](=O)[O-])[C@@H]21)N[C@@H]1CCCCS1	0.000
O=C(N[C@H]1NC[C@H]2CCCNC[C@H]([N+](=O)[O-])[C@H]21)N[C@@H]1CCCCS1	0.192
O=C(N[C@H]1NC[C@H]2CCCNC[C@H]([N+](=O)[O-])[C@H]21)N[C@H]1CCCCS1	0.272